# Conformers (computed, gas phase, atoms numbered as in the SMILES, hydrogens last, machine-learned potential, ±0.4 kJ/mol)

## BrN1CCC(C2CC2)CC1

conformer: shape | relative energy (kJ/mol)
1: C4-C5-C6-C7 83°; Br1 on N2 axial; C6 on C5 equatorial | 0.00
2: C4-C5-C6-C7 -153°; Br1 on N2 axial; C6 on C5 axial | 6.00
3: C4-C5-C6-C7 -69°; Br1 on N2 axial; C6 on C5 axial | 18.31
4: C4-C5-C6-C7 85° | 28.09
5: C4-C5-C6-C7 154° | 28.14

## C#CC1CCN(Br)CC1

1: C2 on C3 equatorial; Br7 on N6 equatorial | 0.00
2: C2 on C3 axial; Br7 on N6 axial | 4.49

## C#CC1CCN(C#C)CC1

conformer: shape; relative energy (kJ/mol)
1: differs in other angles; 0.00
2: differs in other angles; 24.20
3: differs in other angles; 26.42
4: differs in other angles; 26.87

## C#CC1CCN(C(F)(F)F)CC1

conformer: shape | relative energy (kJ/mol)
1: C5-N6-C7-F8 -176°; C2 on C3 equatorial; C7 on N6 equatorial | 0.00
2: C5-N6-C7-F8 172°; C2 on C3 axial; C7 on N6 axial | 6.55
3: C5-N6-C7-F8 172° | 23.75
4: C5-N6-C7-F8 -57° | 26.32
5: C5-N6-C7-F8 -177° | 28.50

## C#CC1CCN(C2CC2)CC1

1: C5-N6-C7-C8 84°; C2 on C3 equatorial; C7 on N6 equatorial | 0.00
2: C5-N6-C7-C8 -82°; C2 on C3 equatorial; C7 on N6 axial | 10.55
3: C5-N6-C7-C8 -51°; C2 on C3 equatorial; C7 on N6 equatorial | 18.63
4: C5-N6-C7-C8 -153° | 25.95

## C#CC1CCN(C=O)CC1

conformer: shape; relative energy (kJ/mol)
1: C5-N6-C7-O8 -176°; 0.00
2: C5-N6-C7-O8 -178°; 0.95
3: C5-N6-C7-O8 176°; 22.81